Calculated bond dissociation enthalpy by substituent (isolated molecules, 298.15 K, from a machine-learned potential, ±2 kJ/mol)

substituent,molecule,product,bond dissociation enthalpy (kJ/mol)
4-methoxyphenyl,COc1ccc(CC(CN)CC(=O)O)cc1,COc1ccc(CC([CH]N)CC(=O)O)cc1 + [H],382.4
cyanomethyl,N#CCCC(CN)CC(=O)O,N#CCCC([CH]N)CC(=O)O + [H],382.4
nitro,NCC(CC(=O)O)C[N+](=O)[O-],N[CH]C(CC(=O)O)C[N+](=O)[O-] + [H],383.9
chloro,NCC(CCl)CC(=O)O,N[CH]C(CCl)CC(=O)O + [H],386.9
4-chlorophenyl,NCC(CC(=O)O)Cc1ccc(Cl)cc1,N[CH]C(CC(=O)O)Cc1ccc(Cl)cc1 + [H],387.8
H,CC(CN)CC(=O)O,CC([CH]N)CC(=O)O + [H],387.9